Distorted molecules: computed positions (Å) and forces (eV/Å, ±0.009); atoms in the order of the SMILES, hydrogens last

COC[C@H](O)CCl:

Energy above the relaxed shape: 0.362 eV

{"atoms": ["C", "O", "C", "C", "O", "C", "Cl", "H", "H", "H", "H", "H", "H", "H", "H", "H"],
 "positions": [[0.137, -1.881, -1.407], [-0.352, -0.778, -0.643], [0.607, -0.368, 0.375], [-0.1, 0.765, 1.085], [-1.353, 0.332, 1.638], [-0.313, 1.968, 0.255], [1.194, 2.636, -0.405], [-0.626, -2.121, -2.135], [0.375, -2.747, -0.758], [1.1, -1.648, -1.913], [0.755, -1.236, 0.996], [1.513, -0.081, -0.105], [0.586, 1.04, 1.926], [-1.709, -0.185, 0.919], [-0.916, 1.702, -0.678], [-0.79, 2.722, 0.736]],
 "forces": [[0.782, 0.164, 0.524], [0.821, -0.31, -0.08], [-2.203, -0.508, -1.161], [1.291, -0.604, 2.183], [1.025, 0.413, -0.351], [-0.119, -1.71, -3.978], [0.393, 0.114, 0.111], [-0.019, -0.146, -0.065], [-0.442, 0.275, -0.205], [-0.63, 0.176, 0.108], [0.229, -0.086, 0.64], [0.78, 0.397, -0.209], [-0.75, -0.11, -0.337], [-0.494, -0.358, -0.19], [0.65, 0.251, 1.359], [-1.314, 2.043, 1.647]]}

C=CCSCc1ccc([N+](=O)[O-])cc1:

Energy above the relaxed shape: 1.744 eV

{"atoms": ["C", "C", "C", "S", "C", "C", "C", "C", "C", "N", "O", "O", "C", "C", "H", "H", "H", "H", "H", "H", "H", "H", "H", "H", "H"],
 "positions": [[2.864, -0.882, -1.152], [2.114, -0.801, -2.31], [0.968, 0.107, -2.466], [-0.586, -0.6, -2.719], [-0.786, -1.535, -1.228], [-0.939, -0.62, 0.01], [-0.016, -0.668, 1.071], [-0.082, 0.162, 2.124], [-1.114, 1.18, 2.179], [-1.105, 2.095, 3.38], [-0.322, 1.869, 4.159], [-2.139, 2.79, 3.294], [-2.022, 1.243, 1.128], [-1.851, 0.368, 0.046], [2.72, -0.255, -0.393], [3.682, -1.647, -1.093], [2.283, -1.466, -3.107], [0.926, 0.838, -1.67], [1.179, 0.826, -3.313], [0.0, -2.251, -1.04], [-1.673, -2.055, -1.33], [0.794, -1.449, 1.015], [0.59, 0.19, 3.04], [-2.749, 1.988, 1.195], [-2.588, 0.498, -0.78]],
 "forces": [[0.29, -3.156, -5.095], [1.12, -0.093, 3.031], [1.645, 2.737, -0.652], [-1.228, -0.761, -1.147], [1.027, 1.646, 1.968], [1.847, -0.904, -0.526], [1.339, -2.587, -1.254], [-0.597, 2.966, 3.173], [1.955, -2.07, -1.101], [-6.854, -1.52, -8.27], [4.535, 0.476, 6.118], [1.274, 1.099, 2.126], [1.798, -0.441, 0.973], [-3.041, 1.527, -0.675], [-0.614, 2.345, 2.997], [-0.848, 0.945, -0.004], [0.324, -0.827, -0.85], [-0.038, -0.088, 0.765], [-0.477, -1.041, 0.303], [0.377, -0.116, -0.169], [-1.866, -1.175, -0.443], [-0.94, 0.918, 0.173], [-0.614, -0.506, -1.648], [-1.184, 0.875, -0.36], [0.767, -0.248, 0.568]]}

C=C(C)C[C@](N)(C#N)OC:

Energy above the relaxed shape: 1.100 eV

{"atoms": ["C", "C", "C", "C", "C", "N", "C", "N", "O", "C", "H", "H", "H", "H", "H", "H", "H", "H", "H", "H", "H", "H"],
 "positions": [[-1.665, 2.025, 0.368], [-1.475, 0.702, 0.332], [-1.884, -0.193, 1.463], [-0.846, 0.062, -0.877], [0.662, -0.207, -0.705], [1.44, 0.952, -0.327], [1.19, -0.698, -2.01], [1.582, -1.081, -3.028], [0.767, -1.222, 0.26], [2.094, -1.669, 0.513], [-2.115, 2.503, 1.228], [-1.399, 2.655, -0.47], [-2.609, -0.929, 1.113], [-2.335, 0.381, 2.269], [-1.028, -0.746, 1.846], [-1.327, -0.89, -1.103], [-0.96, 0.715, -1.743], [1.772, 1.463, -1.131], [0.708, 1.752, 0.419], [2.721, -0.849, 0.856], [2.009, -2.427, 1.286], [2.529, -2.113, -0.383]],
 "forces": [[0.024, 0.086, 0.024], [0.0, -0.144, -0.076], [0.009, 0.005, 0.01], [-0.145, 0.025, -0.01], [-0.08, 0.302, 0.227], [-2.299, 2.593, 3.011], [0.017, 0.062, 0.006], [-0.004, -0.001, 0.013], [-0.009, 0.015, -0.024], [0.017, 0.011, 0.034], [-0.013, 0.001, 0.009], [-0.012, 0.0, -0.008], [0.003, -0.001, -0.001], [-0.006, -0.001, 0.007], [-0.001, 0.008, -0.011], [-0.008, -0.003, 0.011], [0.01, -0.003, 0.015], [-0.194, 0.257, -0.008], [2.703, -3.209, -3.208], [-0.012, -0.003, -0.003], [-0.002, 0.005, -0.005], [0.0, -0.005, -0.011]]}

CS(=O)(=O)CC(=O)CCO:

Energy above the relaxed shape: 6.763 eV

{"atoms": ["C", "S", "O", "O", "C", "C", "O", "C", "C", "O", "H", "H", "H", "H", "H", "H", "H", "H", "H", "H"],
 "positions": [[-0.894, 0.964, -1.799], [-0.819, 1.652, 0.052], [-1.643, 2.828, 0.189], [0.7, 1.906, 0.262], [-1.318, 0.274, 0.942], [-0.36, -0.949, 0.728], [-1.05, -1.761, 0.015], [0.864, -0.961, 1.21], [1.815, -1.526, 0.231], [1.834, -0.615, -1.102], [-0.361, 0.139, -1.96], [-0.763, 2.086, -2.303], [-2.165, 0.92, -1.864], [-1.123, 0.786, 2.108], [-2.239, 0.19, 0.828], [0.892, -1.956, 1.946], [1.085, -0.051, 1.691], [1.445, -2.528, -0.321], [2.953, -1.604, 0.395], [1.669, 0.58, -0.618]],
 "forces": [[-6.939, 8.293, 2.1], [5.172, 1.445, -3.817], [-0.108, -1.202, 0.189], [-3.731, -1.245, -0.058], [9.775, 2.675, 6.198], [-12.359, -0.505, -5.366], [3.274, 1.027, 2.0], [6.199, -4.763, 3.993], [2.39, -0.36, -6.121], [-0.979, 3.744, 4.298], [2.289, -2.974, -0.803], [0.463, -3.373, 0.819], [3.593, -0.605, -0.071], [-0.663, -1.521, -2.855], [-8.117, -1.63, -1.161], [-0.304, 2.661, -0.802], [0.903, 0.785, 0.642], [0.656, 2.164, 1.918], [-2.118, 0.093, 0.758], [0.603, -4.711, -1.861]]}

CC/C=C\C=C/C#N:

Energy above the relaxed shape: 4.326 eV

{"atoms": ["C", "C", "C", "C", "C", "C", "C", "N", "H", "H", "H", "H", "H", "H", "H", "H", "H"],
 "positions": [[-1.237, -1.895, -1.194], [-1.568, -0.642, -0.459], [-0.564, 0.371, -1.004], [0.362, 0.842, -0.225], [0.755, 0.657, 1.265], [1.686, 1.228, 1.902], [2.594, 2.143, 1.453], [3.347, 3.058, 0.841], [-2.163, -2.693, -0.961], [-1.491, -1.818, -2.396], [-0.353, -2.47, -1.262], [-1.494, -0.987, 0.564], [-2.627, -0.364, -0.423], [-0.672, 0.656, -1.859], [1.018, 1.703, -0.731], [0.117, -0.188, 1.64], [1.924, 0.771, 2.92]],
 "forces": [[-6.336, -3.17, -4.508], [1.244, -0.421, 0.029], [-1.67, -4.255, 10.932], [4.801, 4.679, 1.367], [-6.282, -3.993, -5.716], [3.001, -0.73, 5.291], [7.184, 9.232, -6.33], [-6.006, -7.485, 5.17], [2.518, 1.564, -0.292], [0.626, 0.319, 2.626], [1.343, 0.19, 1.109], [0.926, 0.846, 0.751], [0.184, 0.069, -1.175], [-1.1, 3.072, -9.636], [-1.09, -1.984, 1.096], [1.041, 1.062, 0.472], [-0.383, 1.002, -1.186]]}

CCC[C@H](CC=O)SC:

Energy above the relaxed shape: 3.699 eV

{"atoms": ["C", "C", "C", "C", "C", "C", "O", "S", "C", "H", "H", "H", "H", "H", "H", "H", "H", "H", "H", "H", "H", "H", "H"],
 "positions": [[0.933, -0.685, -2.737], [0.209, -1.129, -1.573], [-0.062, 0.05, -0.486], [-0.811, -0.23, 0.665], [-1.243, 0.939, 1.427], [-2.164, 1.982, 0.833], [-2.791, 1.687, -0.297], [-0.058, -1.494, 1.706], [1.391, -0.596, 2.212], [1.29, -1.511, -3.443], [0.486, -0.059, -3.427], [2.025, -0.271, -2.513], [-0.72, -1.677, -1.676], [0.776, -1.838, -0.984], [1.084, 0.646, -0.461], [-0.473, 0.992, -1.128], [-1.647, -0.618, 0.289], [-1.559, 0.709, 2.41], [-0.262, 1.622, 1.632], [-2.235, 2.925, 1.219], [2.092, -0.749, 1.349], [1.92, -1.315, 2.881], [1.408, 0.258, 2.629]],
 "forces": [[5.053, -1.351, -1.909], [-1.153, 0.508, 4.246], [5.269, 4.382, -7.363], [1.067, -0.033, 2.343], [2.616, 4.532, 1.145], [-2.028, -5.441, -6.91], [2.437, 1.731, 5.081], [-0.772, 0.222, 0.693], [2.683, -8.396, -3.441], [-0.822, 0.342, 1.109], [-1.265, 1.753, -0.821], [-2.393, -0.316, 0.058], [-0.422, 0.236, -0.822], [0.57, -0.29, -0.082], [-2.709, -1.979, 1.043], [-0.018, -2.28, 1.458], [-3.703, -2.275, -1.225], [-0.518, -0.385, 1.091], [-1.841, -1.381, -0.235], [-0.318, 2.457, 1.275], [-0.501, 1.244, 0.542], [-0.676, 0.487, 0.109], [-0.557, 6.231, 2.615]]}

CSC1=C[C@H]1c1ccncc1:

Energy above the relaxed shape: 3.806 eV

{"atoms": ["C", "S", "C", "C", "C", "C", "C", "C", "N", "C", "C", "H", "H", "H", "H", "H", "H", "H", "H", "H"],
 "positions": [[-2.079, -1.582, -2.911], [-2.344, -0.543, -1.461], [-1.068, -1.115, -0.491], [-0.032, -1.866, -0.264], [-0.38, -0.881, 0.824], [0.399, 0.178, 0.661], [0.564, 0.892, 2.315], [1.339, 2.032, 2.492], [1.982, 2.655, 1.504], [1.853, 2.124, 0.283], [1.107, 0.988, 0.004], [-2.852, -1.325, -3.63], [-2.168, -2.63, -2.64], [-1.099, -1.384, -3.339], [0.669, -2.616, -0.576], [-0.863, -1.248, 1.727], [0.066, 0.437, 3.162], [1.448, 2.467, 3.478], [2.375, 2.639, -0.514], [1.046, 0.612, -1.008]],
 "forces": [[0.056, -0.019, 0.027], [-0.014, 0.057, 0.053], [-0.453, -1.332, -0.785], [-0.813, -0.945, -0.839], [-2.754, -4.358, -1.759], [1.204, 5.528, 13.224], [0.362, -0.24, -2.615], [-1.545, -2.024, 0.523], [0.634, 0.23, -2.325], [0.574, 1.406, 2.075], [1.698, 0.534, -6.453], [-0.017, 0.025, -0.005], [-0.002, -0.005, 0.006], [-0.019, 0.003, 0.008], [0.048, 0.043, 0.092], [0.388, 0.571, 0.087], [-0.07, -0.135, -0.089], [-0.017, -0.007, 0.059], [-0.078, -0.123, -0.019], [0.818, 0.789, -1.266]]}

COCCC(=O)/C=C\[S@](C)=O:

Energy above the relaxed shape: 1.067 eV

{"atoms": ["C", "O", "C", "C", "C", "O", "C", "C", "S", "C", "O", "H", "H", "H", "H", "H", "H", "H", "H", "H", "H", "H", "H"],
 "positions": [[0.667, -3.114, -1.343], [0.221, -1.758, -1.405], [1.346, -0.939, -1.816], [0.776, 0.487, -1.878], [0.249, 0.884, -0.42], [0.994, 1.323, 0.389], [-1.169, 0.629, -0.075], [-1.742, 1.322, 0.931], [-1.077, 2.544, 1.974], [-0.325, 1.401, 3.175], [-2.186, 3.228, 2.562], [-0.205, -3.716, -1.05], [1.407, -3.235, -0.668], [0.921, -3.482, -2.366], [2.137, -0.971, -1.107], [1.644, -1.212, -2.706], [-0.034, 0.572, -2.597], [1.604, 1.114, -2.026], [-1.705, 0.01, -0.749], [-2.761, 1.222, 1.051], [-1.215, 0.806, 3.557], [-0.063, 2.032, 4.0], [0.456, 0.806, 2.687]],
 "forces": [[-3.661, 0.024, -2.866], [1.409, -0.343, -0.136], [-4.067, 2.059, 4.005], [-0.975, -0.804, 2.328], [-0.96, -1.827, -2.669], [1.794, 1.103, 1.61], [0.821, 1.227, 0.198], [1.202, -1.062, -1.244], [3.409, -0.462, -1.343], [-2.296, -0.771, 0.071], [-2.289, 0.968, 1.443], [0.285, 0.232, 0.115], [2.635, -0.401, 2.069], [0.279, 0.306, 0.706], [0.717, -0.188, 0.75], [1.71, -1.594, -4.677], [0.225, 0.039, -0.206], [0.823, 1.232, -0.655], [-0.656, -0.467, -0.211], [-2.155, -0.141, 0.522], [1.227, 0.253, -0.52], [0.773, 0.279, 0.305], [-0.249, 0.338, 0.405]]}